Reaction enthalpies from bond strengths, calculated (gas phase, 298.15 K, bond dissociation enthalpies in kcal/mol, machine-learned potential, ±0.5 kcal/mol):

N#CC1CN1CF + water, O -> OC1CN1CF + hydrogen cyanide, C#N
Broken: C-C in N#CC1CN1CF 124.0, O-H in water, O 118.6
Formed: C-O in OC1CN1CF 104.3, C-H in hydrogen cyanide, C#N 126.3
ΔH = 242.6 - 230.6 = 12.0 kcal/mol

N#CC1CN1c1ccccc1 + hydrogen bromide, Br -> bromobenzene, Brc1ccccc1 + N#CC1CN1
Broken: C-N in N#CC1CN1c1ccccc1 95.7, Br-H in hydrogen bromide, Br 87.2
Formed: C-Br in bromobenzene, Brc1ccccc1 82.1, N-H in N#CC1CN1 96.4
ΔH = 182.9 - 178.5 = 4.4 kcal/mol

N#CCN1CC1C(N)=O + water, O -> N#CCO + NC(=O)C1CN1
Broken: C-N in N#CCN1CC1C(N)=O 71.7, O-H in water, O 118.6
Formed: C-O in N#CCO 83.3, N-H in NC(=O)C1CN1 96.6
ΔH = 190.3 - 179.9 = 10.4 kcal/mol